## Conformers of CO[C@H]1C[C@]2(OC)CCC[C@@H](S(N)(=O)=O)[C@H]2CN1 (computed, isolated molecules, atoms numbered as in the SMILES, hydrogens last, ±0.004 eV)

conformer: shape | energy above the lowest (eV)
- 1: C1-O2-C3-C4 174°; C4-C5-O6-C7 -56°; C10-C11-S12-N13 56°; C11-S12-N13-H35 -153°; hydrogen bond N13-H···O6 2.05 Å | 0.000
- 2: C1-O2-C3-C4 166°; C4-C5-O6-C7 -66°; C10-C11-S12-N13 47°; C11-S12-N13-H35 -146°; hydrogen bond N13-H···O6 2.24 Å | 0.093
- 3: C1-O2-C3-C4 172°; C4-C5-O6-C7 -62°; C10-C11-S12-N13 -69°; C11-S12-N13-H35 -107° | 0.106
- 4: C1-O2-C3-C4 174°; C4-C5-O6-C7 -49°; C10-C11-S12-N13 -54°; C11-S12-N13-H35 113° | 0.108
- 5: C1-O2-C3-C4 166°; C4-C5-O6-C7 -69°; C10-C11-S12-N13 -77°; C11-S12-N13-H35 134° | 0.111